# Bond dissociation enthalpies, calculated (isolated molecules, 298.15 K, from a machine-learned potential, ±0.02 eV)

## C=CC=C(C(C)=O)C(=O)C1CC1

bond  radicals formed                     bond dissociation enthalpy (eV)
C-C   [CH]=C + [CH]=C(C(C)=O)C(=O)C1CC1   5.036
C-C   C=CC=[C]C(=O)C1CC1 + C[C]=O         4.016
C-C   C=CC=C([C]=O)C(=O)C1CC1 + [CH3]     3.274
C-C   C=CC=[C]C(C)=O + O=[C]C1CC1         4.058
C-C   C=CC=C([C]=O)C(C)=O + [CH]1CC1      4.045
C-H   [CH]=CC=C(C(C)=O)C(=O)C1CC1 + [H]   4.848
C-H   C=[C]C=C(C(C)=O)C(=O)C1CC1 + [H]    4.162
C-H   C=C[C]=C(C(C)=O)C(=O)C1CC1 + [H]    4.384
C-H   [CH2]C(=O)C(=CC=C)C(=O)C1CC1 + [H]  4.167
C-H   C=CC=C(C(C)=O)C(=O)[C]1CC1 + [H]    4.571
C-H   C=CC=C(C(C)=O)C(=O)C1[CH]C1 + [H]   4.743

## C=CC=C(C(N)=O)C(=O)C(C)C

bond  radicals formed                     bond dissociation enthalpy (eV)
C-C   [CH]=C + [CH]=C(C(N)=O)C(=O)C(C)C   4.988
C-C   C=CC=[C]C(=O)C(C)C + N[C]=O         4.251
C-N   C=CC=C([C]=O)C(=O)C(C)C + [NH2]     4.274
C-C   C=CC=[C]C(N)=O + CC(C)[C]=O         4.099
C-C   C=CC=C([C]=O)C(N)=O + C[CH]C        3.444
C-C   C=CC=C(C(N)=O)C(=O)[CH]C + [CH3]    3.440
C-H   [CH]=CC=C(C(N)=O)C(=O)C(C)C + [H]   4.834
C-H   C=[C]C=C(C(N)=O)C(=O)C(C)C + [H]    4.189
C-H   C=C[C]=C(C(N)=O)C(=O)C(C)C + [H]    4.341
N-H   C=CC=C(C([NH])=O)C(=O)C(C)C + [H]   4.931
C-H   C=CC=C(C(N)=O)C(=O)[C](C)C + [H]    3.772
C-H   [CH2]C(C)C(=O)C(=CC=C)C(N)=O + [H]  4.400